# Calculated proton affinities (isolated molecules, 298.15 K, ±0.5 kcal/mol)

## N#CCN=CCS

{"ion_formed": "N#CC[NH+]=CCS", "atom": "N", "proton_affinity_kcal_per_mol": 209.3}
{"ion_formed": "[NH+]#CCN=CCS", "atom": "N", "proton_affinity_kcal_per_mol": 187.5}
{"ion_formed": "N#CCN=CC[SH2+]", "atom": "S", "proton_affinity_kcal_per_mol": 183.7}

## CN(CO)C(=O)CC=O

{"ion_formed": "CN(CO)C(=[OH+])CC=O", "atom": "O", "proton_affinity_kcal_per_mol": 216.9}

## CC(=O)C1CCN1

{"ion_formed": "CC(=O)C1CC[NH2+]1", "atom": "N", "proton_affinity_kcal_per_mol": 226.5}

## OCN=CCC(F)(F)F

{"ion_formed": "OC[NH+]=CCC(F)(F)F", "atom": "N", "proton_affinity_kcal_per_mol": 210.9}
{"ion_formed": "[OH2+]CN=CCC(F)(F)F", "atom": "O", "proton_affinity_kcal_per_mol": 182.2}

## CC(=O)N(S)C(=O)O

{"ion_formed": "CC(=O)N(S)C(O)=[OH+]", "atom": "O", "proton_affinity_kcal_per_mol": 200.8}

## OCc1c[nH]nn1

{"ion_formed": "OCc1c[nH]n[nH+]1", "atom": "N", "proton_affinity_kcal_per_mol": 219.4}
{"ion_formed": "OCc1c[nH][nH+]n1", "atom": "N", "proton_affinity_kcal_per_mol": 205.4}

## C#CCC(N)COC

{"ion_formed": "C#CCC([NH3+])COC", "atom": "N", "proton_affinity_kcal_per_mol": 225.9}

## CSCN=CCC#N

{"ion_formed": "CSC[NH+]=CCC#N", "atom": "N", "proton_affinity_kcal_per_mol": 213.0}
{"ion_formed": "C[SH+]CN=CCC#N", "atom": "S", "proton_affinity_kcal_per_mol": 197.2}
{"ion_formed": "CSCN=CCC#[NH+]", "atom": "N", "proton_affinity_kcal_per_mol": 190.5}

## O=C(NCS)OCCO

{"ion_formed": "OCCOC(=[OH+])NCS", "atom": "O", "proton_affinity_kcal_per_mol": 213.6}
{"ion_formed": "O=C(NCS)[OH+]CCO", "atom": "O", "proton_affinity_kcal_per_mol": 185.5}
{"ion_formed": "O=C(NC[SH2+])OCCO", "atom": "S", "proton_affinity_kcal_per_mol": 183.9}

## N#CC(N)C(=O)NCO

{"ion_formed": "N#CC([NH3+])C(=O)NCO", "atom": "N", "proton_affinity_kcal_per_mol": 205.4}
{"ion_formed": "N#CC(N)C(=[OH+])NCO", "atom": "O", "proton_affinity_kcal_per_mol": 204.3}
{"ion_formed": "[NH+]#CC(N)C(=O)NCO", "atom": "N", "proton_affinity_kcal_per_mol": 190.0}